Proton affinities of CC(CCC(F)(F)F)C(=O)O (computed, isolated molecules, 298.15 K, machine-learned potential, ±2 kJ/mol)

| ion formed | atom | proton affinity (kJ/mol) |
| --- | --- | --- |
| CC(CCC(F)(F)F)C(O)=[OH+] | O | 810 |